**Bonds broken and formed, computed (gas phase, 298.15 K, bond dissociation enthalpies in kJ/mol, ±2 kJ/mol)**

COc1ccc(C=C=CS)cc1 + [H][H] → S + C=C=Cc1ccc(OC)cc1; broken S-C in COc1ccc(C=C=CS)cc1 242, H-H in [H][H] 435; formed S-H in S 380, C-H in C=C=Cc1ccc(OC)cc1 350; ΔH 677 - 730 = -53 kJ/mol